Calculated reaction thermochemistry (gas phase, 298.15 K, ±0.5 to 1.2 kcal/mol)

| reaction | type | ΔH (kcal/mol) |
| --- | --- | --- |
| CSCC=CCC#N + C = C=CCSC + CCC#N | exchange of groups with methane | 3.7 |
| CSCC=CCC#N + C=CC=C = CSCC1CC=CCC1CC#N | Diels-Alder reaction with 1,3-butadiene | -40.4 |
| CS(=O)(=O)C(=O)C=CC(O)c1cccs1 + Br = CS(=O)(=O)C(=O)CC(Br)C(O)c1cccs1 | addition of hydrogen bromide to the C=C bond | -17.3 |
| CS(=O)(=O)C(=O)C=CC(O)c1cccs1 + O = CS(=O)(=O)C(=O)C(O)CC(O)c1cccs1 | addition of water to the C=C bond | -9.5 |
| CN(C)CC(C)(CO)c1cc(OC(=O)Oc2ncsn2)ncn1 + ClCl = CN(C)C(Cl)C(C)(CO)c1cc(OC(=O)Oc2ncsn2)ncn1 + Cl | chlorination of a saturated carbon | -31.2 |
| CN(C)CC(C)(CO)c1cc(OC(=O)Oc2ncsn2)ncn1 + C = CC(CN(C)C)c1cc(OC(=O)Oc2ncsn2)ncn1 + CCO | exchange of groups with methane | 4.9 |
| N#CC(N)(Cc1ccncc1)C1CO1 + C = CC1CO1 + N#CC(N)Cc1ccncc1 | exchange of groups with methane | 5.0 |
| N#CC(N)(Cc1ccncc1)C1CO1 + ClCl = N#CC(N)(Cc1ccncc1)C1(Cl)CO1 + Cl | chlorination of a saturated carbon | -29.1 |
| O=C(Oc1cncc(B(O)O)c1)N1CCC2CCC2C1 + ClCl = O=C(Oc1cnc(Cl)c(B(O)O)c1)N1CCC2CCC2C1 + Cl | chlorination of the aromatic ring | -28.7 |
| O=C(Oc1cncc(B(O)O)c1)N1CCC2CCC2C1 + O[N+](=O)[O-] = O=C(Oc1cnc([N+](=O)[O-])c(B(O)O)c1)N1CCC2CCC2C1 + O | nitration of the aromatic ring with nitric acid | -29.1 |
| N=C=NC[N+](=O)[O-] + ClCl = N=C=NC(Cl)[N+](=O)[O-] + Cl | chlorination of a saturated carbon | -25.2 |
| N=C=NC[N+](=O)[O-] + 3 [H][H] = N=C=NCN + 2 O | reduction of the nitro group with hydrogen | -107.6 |
| O=C(O)CC#CCF + C = C#CCF + CCC(=O)O | exchange of groups with methane | 3.4 |
| O=C(O)CC#CCF + C = C#CCC(=O)O + CCF | exchange of groups with methane | 1.8 |
| O=NC(CCCO)C(F)(F)F = C=CCC(N=O)C(F)(F)F + O | loss of water | 9.1 |
| O=NC(CCCO)C(F)(F)F + C = CCCCO + O=NCC(F)(F)F | exchange of groups with methane | 6.4 |